Computed positions (Å) and forces (eV/Å, ±0.009), one bond to hydrogen stretched or pressed. Atoms in the order of the SMILES, hydrogens last

molecule                bond     relaxed length (Å)  length (Å)  force on H, away from its neighbour (eV/Å)  energy above the relaxed shape (eV)
CP(C)[C@@](N)(O)CCC#N   C3–H15   1.090               1.307       -3.911                                      0.523
C=C(CC)CO/C=C\C(C)(C)C  C11–H27  1.089               1.415       -4.568                                      1.007
CC#C/C=C\C=C/OC(F)(F)F  C4–H16   1.081               0.995       3.905                                       0.156

# CP(C)[C@@](N)(O)CCC#N

23
positions, forces
C -2.815 -0.433 -0.378 -0.010 -0.011 0.052
P -1.511 -0.169 0.885 -0.009 0.170 -0.160
C -1.527 1.664 0.933 0.762 1.198 -3.090
C 0.008 -0.450 -0.201 0.028 0.004 -0.067
N 0.020 -1.874 -0.487 -0.020 0.007 0.014
O -0.028 0.233 -1.442 0.014 -0.035 0.041
C 1.240 0.089 0.526 0.000 -0.004 0.014
C 2.532 -0.119 -0.268 -0.002 0.036 -0.001
C 3.684 0.414 0.456 0.049 0.018 0.031
N 4.581 0.837 1.051 -0.052 -0.019 -0.033
H -2.781 -1.462 -0.729 -0.006 -0.025 -0.005
H -3.786 -0.261 0.086 0.010 -0.007 -0.005
H -2.714 0.250 -1.222 0.021 0.024 0.000
H -2.525 1.985 1.228 -0.013 0.083 -0.150
H -1.245 2.170 -0.239 -0.849 -1.477 3.521
H -0.826 2.042 1.675 0.071 0.080 -0.146
H 0.871 -2.146 -0.963 0.003 -0.004 0.003
H -0.066 -2.419 0.361 0.006 -0.005 -0.006
H -0.672 -0.228 -1.987 -0.006 -0.012 -0.009
H 1.315 -0.400 1.498 0.005 0.002 0.001
H 1.111 1.156 0.703 -0.003 0.007 -0.002
H 2.458 0.381 -1.232 0.005 -0.005 -0.001
H 2.720 -1.176 -0.454 -0.001 -0.024 0.001

# C=C(CC)CO/C=C\C(C)(C)C

32
positions, forces
C -3.167 -0.189 1.875 -0.023 -0.006 -0.003
C -2.186 0.580 1.399 0.009 -0.002 0.000
C -2.365 1.634 0.343 0.001 -0.014 -0.003
C -3.783 1.802 -0.173 -0.019 0.001 0.011
C -0.796 0.440 1.940 -0.012 0.001 -0.010
O 0.087 0.162 0.856 0.013 0.091 0.043
C 1.409 0.253 1.171 -0.064 0.000 -0.008
C 2.378 -0.187 0.366 0.012 0.011 -0.003
C 2.200 -0.872 -0.971 -0.353 0.099 0.120
C 3.579 -1.191 -1.544 -0.010 -0.153 0.004
C 1.415 -2.176 -0.801 -3.283 0.676 1.336
C 1.458 0.045 -1.949 0.039 0.032 -0.005
H -4.188 -0.091 1.533 0.021 -0.004 0.009
H -2.967 -0.940 2.626 0.000 0.005 0.000
H -1.693 1.395 -0.484 0.003 -0.001 0.000
H -2.000 2.583 0.747 0.003 0.011 0.006
H -3.821 2.581 -0.932 0.002 0.003 -0.006
H -4.150 0.880 -0.621 0.001 0.004 -0.001
H -4.467 2.082 0.628 0.007 -0.004 -0.008
H -0.484 1.375 2.419 0.005 0.015 0.010
H -0.745 -0.364 2.677 -0.001 -0.003 0.007
H 1.629 0.734 2.118 0.016 -0.009 0.006
H 3.386 -0.022 0.723 0.013 -0.001 0.006
H 3.484 -1.686 -2.511 0.013 0.008 0.001
H 4.135 -1.853 -0.877 -0.003 0.013 -0.010
H 4.162 -0.280 -1.683 -0.019 0.017 0.006
H 0.126 -1.925 -0.273 4.144 -0.860 -1.719
H 1.939 -2.853 -0.125 -0.246 0.044 0.133
H 1.304 -2.675 -1.765 -0.262 0.054 0.077
H 1.345 -0.451 -2.914 -0.002 -0.005 -0.007
H 2.012 0.972 -2.102 -0.004 -0.012 0.000
H 0.469 0.295 -1.571 -0.007 -0.010 0.011

# CC#C/C=C\C=C/OC(F)(F)F

19
positions, forces
C -3.986 1.371 1.339 -0.023 0.007 0.004
C -3.010 0.977 0.331 0.018 -0.003 -0.026
C -2.202 0.650 -0.508 -0.013 0.010 0.104
C -1.265 0.265 -1.507 1.220 -0.054 3.532
C 0.005 -0.108 -1.247 0.003 0.008 0.095
C 0.562 -0.160 0.085 0.042 -0.013 0.010
C 1.812 -0.531 0.369 -0.026 0.014 -0.001
O 2.672 -0.902 -0.653 0.024 -0.012 -0.005
C 3.911 -1.263 -0.270 0.021 0.012 -0.016
F 4.594 -1.588 -1.349 -0.023 0.010 0.021
F 4.551 -0.275 0.360 -0.010 -0.016 -0.008
F 3.899 -2.307 0.560 -0.001 0.000 0.000
H -4.860 0.724 1.301 0.001 0.000 0.000
H -4.317 2.396 1.175 0.009 -0.011 0.002
H -3.558 1.306 2.337 0.001 0.004 0.003
H -1.581 0.276 -2.450 -1.240 0.045 -3.703
H 0.645 -0.384 -2.073 -0.002 -0.003 -0.010
H -0.066 0.119 0.919 -0.003 0.000 -0.006
H 2.223 -0.566 1.365 0.001 -0.003 0.004